# Isomers of C12H18N6O3, calculated (isolated molecules, 298.15 K, from a machine-learned potential, ±0.3 kcal/mol)

isomer,enthalpy above the lowest of these (kcal/mol)
CC(=O)N[C@]1(Nc2cc[nH]n2)N[C@H]2[C@@H](CC[C@H]2/C=N\O)O1,16.0
CC(=O)N[C@]1(Nc2cc[nH]n2)N[C@H]2[C@@H](/C=N/O)CC[C@H]2O1,1.6
CC(=O)N[C@]1(Nc2cc[nH]n2)N[C@H]2[C@@H](/C=N\O)CC[C@H]2O1,1.0
CC(=O)N[C@]1(Nc2cc[nH]n2)N[C@@H]2[C@H](/C=N/O)CC[C@@H]2O1,0.0